Calculated conformers (isolated molecules, atoms numbered as in the SMILES, hydrogens last, ±0.4 kJ/mol)

**CCCOC(=O)c1cccc(C(C)=O)c1**

conformer: shape, relative energy (kJ/mol)
1: C1-C2-C3-O4 -64°; C2-C3-O4-C5 177°; C3-O4-C5-O6 0°; O4-C5-C7-C8 -1°; C10-C11-C12-C13 -179°, 0.00
2: C1-C2-C3-O4 177°; C2-C3-O4-C5 82°; C3-O4-C5-O6 1°; O4-C5-C7-C8 1°; C10-C11-C12-C13 179°, 0.56
3: C1-C2-C3-O4 -64°; C2-C3-O4-C5 178°; C3-O4-C5-O6 0°; O4-C5-C7-C8 180°; C10-C11-C12-C13 179°, 0.60
4: C1-C2-C3-O4 180°; C2-C3-O4-C5 178°; C3-O4-C5-O6 0°; O4-C5-C7-C8 -2°; C10-C11-C12-C13 179°, 0.66
5: C1-C2-C3-O4 -180°; C2-C3-O4-C5 -180°; C3-O4-C5-O6 0°; O4-C5-C7-C8 180°; C10-C11-C12-C13 180°, 1.29

**CSc1cccc(/C=C/CNC(C)=O)c1**

1: C1-S2-C3-C4 180°; C6-C7-C8-C9 170°; C8-C9-C10-N11 121°; C9-C10-N11-C12 80°; C10-N11-C12-C13 -174°, 0.00
2: C1-S2-C3-C4 -1°; C6-C7-C8-C9 4°; C8-C9-C10-N11 120°; C9-C10-N11-C12 83°; C10-N11-C12-C13 -174°, 0.91
3: C1-S2-C3-C4 0°; C6-C7-C8-C9 8°; C8-C9-C10-N11 121°; C9-C10-N11-C12 101°; C10-N11-C12-C13 -176°, 1.17
4: C1-S2-C3-C4 4°; C6-C7-C8-C9 179°; C8-C9-C10-N11 121°; C9-C10-N11-C12 116°; C10-N11-C12-C13 -179°, 1.99
5: C1-S2-C3-C4 -121°; C6-C7-C8-C9 8°; C8-C9-C10-N11 121°; C9-C10-N11-C12 82°; C10-N11-C12-C13 -175°, 5.35

**CN(CCO)C(=O)C[C@@H]1CO1**

1: C1-N2-C3-C4 -91°; N2-C3-C4-O5 -59°; C3-C4-O5-H19 -17°; C1-N2-C6-O7 174°; N2-C6-C8-C9 88°; hydrogen bond O5-H···O7 1.92 Å, 0.00
2: C1-N2-C3-C4 91°; N2-C3-C4-O5 63°; C3-C4-O5-H19 8°; C1-N2-C6-O7 -172°; N2-C6-C8-C9 -93°; hydrogen bond O5-H···O7 1.92 Å, 2.90
3: C1-N2-C3-C4 102°; N2-C3-C4-O5 72°; C3-C4-O5-H19 -10°; C1-N2-C6-O7 178°; N2-C6-C8-C9 83°; hydrogen bond O5-H···O7 1.88 Å, 4.68
4: C1-N2-C3-C4 82°; N2-C3-C4-O5 54°; C3-C4-O5-H19 25°; C1-N2-C6-O7 -168°; N2-C6-C8-C9 176°; hydrogen bond O5-H···O7 2.03 Å, 5.80
5: C1-N2-C3-C4 -85°; N2-C3-C4-O5 -62°; C3-C4-O5-H19 63°; C1-N2-C6-O7 4°; N2-C6-C8-C9 97°, 7.92

**C=C(C)[C@@](O)(CC)OC**

1: C1-C2-C4-O5 -3°; C2-C4-O5-H15 178°; C2-C4-C6-C7 -57°; C2-C4-O8-C9 58°, 0.00
2: C1-C2-C4-O5 116°; C2-C4-O5-H15 -54°; C2-C4-C6-C7 63°; C2-C4-O8-C9 -179°, 3.41
3: C1-C2-C4-O5 147°; C2-C4-O5-H15 171°; C2-C4-C6-C7 66°; C2-C4-O8-C9 68°, 5.85
4: C1-C2-C4-O5 164°; C2-C4-O5-H15 176°; C2-C4-C6-C7 -56°; C2-C4-O8-C9 61°, 6.59
5: C1-C2-C4-O5 -28°; C2-C4-O5-H15 168°; C2-C4-C6-C7 60°; C2-C4-O8-C9 68°, 11.54